**Geometry (calculated, isolated molecules, Å, at the energy minimum)**

**CC(C)[C@H]1CCC[C@H]1C1CC1, C11H20**

31
CC(C)[C@H]1CCC[C@H]1C1CC1
C 1.525 0.249 2.042
H -1.383 -0.877 -2.604
H -1.969 -0.106 -0.196
H -0.202 -0.921 1.552
C -0.318 -0.697 -2.455
C 1.540 -2.151 1.375
H 0.463 1.766 -0.269
H 1.039 1.218 1.960
H 0.911 1.089 -2.536
H 1.537 -0.034 3.095
H 0.931 -2.226 -1.480
H -0.628 -1.989 -0.720
H 2.562 0.364 1.717
H -3.330 1.961 -0.323
C 0.828 -0.813 1.199
H -0.987 2.126 1.696
C -0.062 0.788 -2.145
H -0.814 1.449 -2.577
C -1.773 1.559 1.220
C 0.194 -1.469 -1.217
H -2.483 1.111 1.898
C 0.783 -0.406 -0.271
C -2.277 2.063 -0.106
C -0.033 0.856 -0.616
C -1.432 0.824 -0.045
H 1.816 -0.210 -0.588
H 1.028 -2.958 0.854
H 0.185 -1.009 -3.369
H -1.815 2.955 -0.505
H 1.604 -2.419 2.430
H 2.559 -2.092 0.985

Rotational constants (GHz): 1.331, 0.961, 0.657

**ON1CCN(C2CC2)CC1, C7H14N2O**

24
ON1CCN(C2CC2)CC1
H 1.509 -1.328 -0.562
H -2.327 -0.187 -0.608
H -2.833 -0.006 1.086
C 1.385 2.484 -0.756
C -0.834 0.679 0.681
H -0.800 -1.941 -1.187
H 1.036 -1.188 1.141
N 0.295 0.311 -0.162
H -2.880 -2.910 1.228
H -0.561 0.647 1.748
C 2.346 1.381 -1.118
C -0.483 -1.999 -0.139
C 0.687 -1.066 0.103
C -1.998 -0.259 0.436
C 1.395 1.208 0.024
H 1.778 3.373 -0.288
H -1.128 1.700 0.439
H 0.544 2.634 -1.416
O -2.686 -2.470 0.397
H -0.203 -3.026 0.087
H 1.818 1.246 1.029
N -1.577 -1.620 0.746
H 2.126 0.817 -2.012
H 3.393 1.520 -0.896

Rotational constants (GHz): 3.673, 0.739, 0.657